**Calculated bonds broken and formed (isolated molecules, 298.15 K, bond dissociation enthalpies in kJ/mol, from a machine-learned potential, ±2 kJ/mol)**

CCCC=CSC + ClCl → CSC=CCCl + CCCl; broken C-C in CCCC=CSC 298, Cl-Cl in ClCl 242; formed C-Cl in CSC=CCCl 277, C-Cl in CCCl 354; ΔH 540 - 631 = -91 kJ/mol